Geometry, calculated (isolated molecules, Å, at the energy minimum)

22
C6H11NO4
H 2.726 -0.800 -0.317
N -1.130 0.182 0.476
C -1.415 1.315 -0.410
C 0.735 -1.425 0.345
H -2.477 1.551 -0.319
O -0.528 0.391 2.995
O 0.897 -1.602 -1.071
H -1.556 -0.658 0.104
H -1.646 0.228 -2.250
C 2.058 -1.644 -0.216
H -0.858 2.175 -0.037
O 1.647 -0.063 2.754
H 0.234 -2.258 0.828
O 0.288 0.962 -2.140
C 0.553 0.089 2.282
H 0.542 0.050 -1.949
C 0.285 -0.056 0.776
H -1.248 0.433 2.329
H -1.439 1.968 -2.440
H 0.906 0.687 0.275
C -1.093 1.098 -1.880
H 2.517 -2.619 -0.136
SMILES: O=C(O)[C@H](NCCO)[C@@H]1CO1

23
C10H9BO3
C -3.102 2.369 -1.916
C 0.550 -0.357 -1.001
H 0.409 -0.401 2.853
C -1.435 1.128 -1.086
C -2.340 1.890 -2.929
H 3.498 -2.701 0.470
B 2.486 -1.944 1.967
H 2.236 -1.634 -0.823
H 0.589 -0.346 -2.080
O -1.321 1.133 -2.446
H -2.850 2.047 0.294
C 1.479 -1.087 -0.272
O 3.484 -2.707 1.426
H 3.064 -2.439 3.743
H -3.971 2.995 -2.012
C -0.445 0.366 -0.340
C 1.455 -1.124 1.125
H -1.246 0.897 1.584
O 2.388 -1.903 3.324
C -2.514 1.874 -0.713
H -2.384 1.991 -3.997
C 0.451 -0.390 1.772
C -0.482 0.342 1.058
SMILES: OB(O)c1ccc(-c2ccco2)cc1

35
C7H16F2N4O4S2
H -1.594 -0.349 -0.892
H 0.372 3.395 -0.988
H 1.511 2.809 -2.211
N -0.097 0.198 2.482
O 0.041 -0.463 -3.129
H 1.246 1.485 1.635
N -0.559 2.328 -2.493
S -1.309 1.892 0.575
C 0.606 2.555 -1.652
N -0.419 -2.671 -2.228
C -1.410 -1.635 1.527
S 0.318 -1.238 -1.962
H 0.292 -1.891 2.767
F 2.480 -0.658 2.556
H -1.334 -2.559 -2.641
H 0.290 0.551 3.343
N 0.935 1.342 -0.936
C -0.533 -1.176 2.672
H -1.654 2.148 -0.704
O 1.647 -1.532 -1.539
H 1.897 1.339 -0.638
O -2.571 -0.921 1.355
H -1.119 -1.212 3.590
H -2.368 0.029 1.394
C 0.053 0.753 0.057
H -1.692 -2.676 1.676
O -0.580 -1.665 0.346
H -0.425 -3.259 -1.407
H 1.847 -1.382 0.803
C -0.588 -0.559 -0.521
H -0.370 1.571 -3.138
F 3.031 0.206 0.633
C 2.022 -0.431 1.293
H -0.784 3.164 -3.016
C 0.817 0.510 1.392
SMILES: NCN[C@]1(S)[C@H](C(F)F)NC[C@@H](O)O[C@@H]1S(N)(=O)=O